**Enthalpies of isomers (computed, isolated molecules, 298.15 K, machine-learned potential, ±0.015 eV)**

C4H6O

| isomer | relative enthalpy (eV) |
| --- | --- |
| O=C1CCC1 | 0.000 |
| OC1=CCC1 | 0.645 |

C7H8N2O

| isomer | relative enthalpy (eV) |
| --- | --- |
| O[C@H]1Cc2ncccc2N1 | 0.000 |
| c1cc2c(nn1)CCOC2 | 1.381 |